Calculated positions (Å), a relaxed molecule. Atoms in the order of the SMILES, hydrogens last

**CC(C)CC=C=CB(O)O**

atom x y z
C1 -2.38 1.59 1.41
C2 -1.16 1.47 0.49
C3 0.11 1.27 1.31
C4 -1.38 0.33 -0.50
C5 -0.24 0.17 -1.48
C6 0.43 -0.94 -1.65
C7 1.14 -2.04 -1.73
B8 2.38 -2.24 -0.80
O9 3.13 -3.36 -0.96
O10 2.73 -1.34 0.16
H11 -3.29 1.75 0.84
H12 -2.50 0.68 1.99
H13 -2.26 2.42 2.10
H14 -1.06 2.40 -0.07
H15 0.99 1.29 0.68
H16 0.08 0.31 1.84
H17 0.22 2.06 2.05
H18 -2.30 0.52 -1.06
H19 -1.52 -0.61 0.04
H20 0.03 1.04 -2.08
H21 0.86 -2.80 -2.45
H22 3.86 -3.39 -0.34
H23 2.13 -0.59 0.19